**Calculated conformers of O=C(Cc1ccncc1)C(=O)CC(F)F (gas phase, atoms numbered as in the SMILES, hydrogens last, from a machine-learned potential, ±0.1 kcal/mol)**

conformer: shape | ΔE (kcal/mol)
- 1: O1-C2-C3-C4 98°; C2-C3-C4-C5 100°; O1-C2-C10-O11 173°; C2-C10-C12-C13 167°; C10-C12-C13-F14 -70° | 0.00
- 2: O1-C2-C3-C4 -99°; C2-C3-C4-C5 -106°; O1-C2-C10-O11 -174°; C2-C10-C12-C13 -169°; C10-C12-C13-F14 -172° | 0.01
- 3: O1-C2-C3-C4 100°; C2-C3-C4-C5 -82°; O1-C2-C10-O11 167°; C2-C10-C12-C13 -170°; C10-C12-C13-F14 71° | 0.09
- 4: O1-C2-C3-C4 -96°; C2-C3-C4-C5 -99°; O1-C2-C10-O11 -177°; C2-C10-C12-C13 -65°; C10-C12-C13-F14 -171° | 0.39